**Enthalpies of isomers (calculated, isolated molecules, 298.15 K)**

**C10H14O (±0.009 eV)**

isomer,ΔH relative to the lowest isomer listed (eV)
C#CC[C@@H]1CC[C@@H](C(C)=O)C1,0.000
C#CC[C@@H]1CC[C@H](C(C)=O)C1,0.004

**C14H22N4O3S (±0.014 eV)**

isomer,ΔH relative to the lowest isomer listed (eV)
O=S(=O)(Nc1nnno1)[C@@H]1CCCC[C@H]2CC[C@@H]3CCC[C@]231,0.000
O=S(=O)(Nc1nnno1)[C@@H]1CCCC[C@@H]2CC[C@@H]3CCC[C@@]231,0.708
O=S(=O)(Nc1nnno1)[C@@H]1CCCC[C@H]2CC[C@@H]3CCC[C@@]231,0.818
O=S(=O)(Nc1nnno1)[C@@H]1CCCC[C@@H]2CC[C@H]3CCC[C@]231,0.999

**C5H5FN4O (±0.02 eV)**

isomer,ΔH relative to the lowest isomer listed (eV)
NC(=O)c1cc(N)nc(F)n1,0.000
CC(=O)Nc1cc(F)nnn1,2.545
NCc1nnc(C=O)c(F)n1,2.976
N#COCCc1[nH]nnc1F,3.664

**C9H11N9O5S (±0.015 eV)**

isomer,ΔH relative to the lowest isomer listed (eV)
COc1nnc(NC(=O)c2c(C)nnn2/C=N/O)nc1S(N)(=O)=O,0.000
COc1nnc(NC(=O)c2c(C)nnn2/C=N\O)nc1S(N)(=O)=O,0.071